Deprotonation enthalpies of NC(O)Cc1ccncc1 (calculated, gas phase, 298.15 K, from a machine-learned potential, ±0.5 kcal/mol)

| ion formed | atom | deprotonation enthalpy (kcal/mol) |
| --- | --- | --- |
| NC([O-])Cc1ccncc1 | O | 360.8 |
| [NH-]C(O)Cc1ccncc1 | N | 374.8 |